**Bonds broken and formed (computed, isolated molecules, 298.15 K, bond dissociation enthalpies in kJ/mol, from a machine-learned potential, ±2 kJ/mol)**

CC(=O)CC(=O)N(C)CCN + hydrogen sulfide, S → CC(=O)CC(=O)N(C)CS + methylamine, CN
Broken: C-C in CC(=O)CC(=O)N(C)CCN 323.2, S-H in hydrogen sulfide, S 380.5
Formed: C-S in CC(=O)CC(=O)N(C)CS 289.2, C-H in methylamine, CN 387.8
ΔH = 703.7 - 677.0 = 26.7 kJ/mol